A relaxed molecule, computed positions (Å). Atoms in the order of the SMILES, hydrogens last

CN(/C=C\Oc1ccccc1)CC=O

C3=C4 Z: N2 and O5 on the same side

atom  x (Å)   y (Å)   z (Å)
C1    -1.845  3.303   0.671
N2    -0.796  2.590   -0.040
C3    -1.247  1.641   -0.948
C4    -0.664  0.527   -1.405
O5    0.598   0.107   -1.027
C6    0.732   -1.231  -0.741
C7    -0.324  -2.012  -0.290
C8    -0.094  -3.352  0.007
C9    1.173   -3.904  -0.136
C10   2.223   -3.105  -0.577
C11   2.008   -1.768  -0.884
C12   0.371   2.289   0.747
C13   0.222   1.120   1.695
O14   -0.827  0.579   1.940
H15   -2.328  2.690   1.435
H16   -1.416  4.186   1.143
H17   -2.597  3.636   -0.043
H18   -2.207  1.878   -1.386
H19   -1.149  -0.074  -2.160
H20   -1.299  -1.569  -0.147
H21   -0.913  -3.961  0.363
H22   1.341   -4.945  0.098
H23   3.213   -3.524  -0.692
H24   2.807   -1.133  -1.239
H25   0.629   3.168   1.345
H26   1.224   2.083   0.102
H27   1.163   0.779   2.169